Computed geometry of COc1cc[nH]c1F, C5H6FNO (gas phase, Å, at the energy minimum)

Rotational constants (GHz): 3.524, 2.003, 1.288

14
COc1cc[nH]c1F
H -1.079 2.470 -0.921
H -0.191 -2.255 -1.192
C -0.278 0.542 -0.696
C -0.640 1.846 1.068
H 1.453 -1.606 -1.387
C -0.114 0.668 1.527
H -0.950 2.729 1.594
N -0.741 1.763 -0.297
C 0.122 -0.174 0.401
H 0.091 0.408 2.550
F -0.285 0.256 -2.000
H 1.191 -3.098 -0.454
C 0.778 -2.127 -0.707
O 0.643 -1.421 0.515